Computed conformers of C=C(C)[C@H](O)/C=C/Cl (isolated molecules, atoms numbered as in the SMILES, hydrogens last, machine-learned potential, ±0.4 kJ/mol):

| conformer | shape | ΔE (kJ/mol) |
| --- | --- | --- |
| 1 | C1-C2-C4-O5 -122°; C2-C4-O5-H15 58°; C2-C4-C6-C7 120° | 0.00 |
| 2 | C1-C2-C4-O5 -130°; C2-C4-O5-H15 175°; C2-C4-C6-C7 109° | 3.93 |
| 3 | C1-C2-C4-O5 107°; C2-C4-O5-H15 -50°; C2-C4-C6-C7 127° | 4.08 |
| 4 | C1-C2-C4-O5 135°; C2-C4-O5-H15 -180°; C2-C4-C6-C7 -121° | 4.64 |
| 5 | C1-C2-C4-O5 -129°; C2-C4-O5-H15 63°; C2-C4-C6-C7 -24° | 5.53 |